**Proton affinities (computed, gas phase, 298.15 K, machine-learned potential, ±0.5 kcal/mol)**

CN(C)c1ncc(CO)cn1

| ion formed | atom | proton affinity (kcal/mol) |
| --- | --- | --- |
| CN(C)c1ncc(CO)c[nH+]1 | N | 227.9 |
| C[NH+](C)c1ncc(CO)cn1 | N | 221.6 |

CN(C)c1ncc(Cc2ccccc2)cn1

| ion formed | atom | proton affinity (kcal/mol) |
| --- | --- | --- |
| CN(C)c1ncc(Cc2ccccc2)c[nH+]1 | N | 230.5 |
| C[NH+](C)c1ncc(Cc2ccccc2)cn1 | N | 223.4 |

CN(C)c1ncc(Cl)cn1

| ion formed | atom | proton affinity (kcal/mol) |
| --- | --- | --- |
| CN(C)c1ncc(Cl)c[nH+]1 | N | 221.1 |
| C[NH+](C)c1ncc(Cl)cn1 | N | 215.9 |

CN(C)c1ncc(F)cn1

| ion formed | atom | proton affinity (kcal/mol) |
| --- | --- | --- |
| CN(C)c1ncc(F)c[nH+]1 | N | 220.6 |
| C[NH+](C)c1ncc(F)cn1 | N | 216.6 |

CN(C)c1ncc([N+](=O)[O-])cn1

| ion formed | atom | proton affinity (kcal/mol) |
| --- | --- | --- |
| CN(C)c1ncc([N+](=O)[O-])c[nH+]1 | N | 212.8 |
| C[NH+](C)c1ncc([N+](=O)[O-])cn1 | N | 205.8 |

COC(=O)c1cnc(Br)nc1

| ion formed | atom | proton affinity (kcal/mol) |
| --- | --- | --- |
| COC(=O)c1cnc(Br)[nH+]c1 | N | 208.2 |
| COC(=[OH+])c1cnc(Br)nc1 | O | 189.2 |
| C[OH+]C(=O)c1cnc(Br)nc1 | O | 168.7 |

COC(=O)c1cnc(C#N)nc1

| ion formed | atom | proton affinity (kcal/mol) |
| --- | --- | --- |
| COC(=O)c1cnc(C#N)[nH+]c1 | N | 199.0 |
| COC(=O)c1cnc(C#[NH+])nc1 | N | 187.1 |
| COC(=[OH+])c1cnc(C#N)nc1 | O | 182.5 |
| C[OH+]C(=O)c1cnc(C#N)nc1 | O | 162.2 |

COC(=O)c1cnc(C(C)(C)C)nc1

| ion formed | atom | proton affinity (kcal/mol) |
| --- | --- | --- |
| COC(=O)c1cnc(C(C)(C)C)[nH+]c1 | N | 220.6 |
| COC(=[OH+])c1cnc(C(C)(C)C)nc1 | O | 195.5 |